## Conformers (computed, gas phase, atoms numbered as in the SMILES, hydrogens last, ±0.4 kJ/mol)

### COC(=O)[C@@H]1O[C@H]1c1ccc(N)cc1

conformer  shape                                                                       ΔE (kJ/mol)
1          C1-O2-C3-O4 1°; O2-C3-C5-O6 -151°; O6-C7-C8-C9 -157°; C10-C11-N12-H22 26°   0.00
2          C1-O2-C3-O4 1°; O2-C3-C5-O6 -152°; O6-C7-C8-C9 -160°; C10-C11-N12-H22 -27°  0.28
3          C1-O2-C3-O4 0°; O2-C3-C5-O6 28°; O6-C7-C8-C9 -159°; C10-C11-N12-H22 26°     0.95

### COC(=O)[C@@H]1O[C@@H]1c1ccccc1

conformer  shape                                                  ΔE (kJ/mol)
1          C1-O2-C3-O4 1°; O2-C3-C5-O6 -180°; O6-C7-C8-C9 172°    0.00
2          C1-O2-C3-O4 -3°; O2-C3-C5-O6 2°; O6-C7-C8-C9 3°        1.27
3          C1-O2-C3-O4 173°; O2-C3-C5-O6 165°; O6-C7-C8-C9 -12°   31.10
4          C1-O2-C3-O4 167°; O2-C3-C5-O6 -22°; O6-C7-C8-C9 -156°  35.99

### COC(=O)[C@@H]1O[C@H]1c1ccccc1

conformer  shape                                                   ΔE (kJ/mol)
1          C1-O2-C3-O4 1°; O2-C3-C5-O6 -150°; O6-C7-C8-C9 -164°    0.00
2          C1-O2-C3-O4 1°; O2-C3-C5-O6 29°; O6-C7-C8-C9 -159°      1.02
3          C1-O2-C3-O4 173°; O2-C3-C5-O6 -178°; O6-C7-C8-C9 -163°  35.46
4          C1-O2-C3-O4 -176°; O2-C3-C5-O6 -77°; O6-C7-C8-C9 -164°  35.93

### CO[C@@H]1O[C@@H]1C(F)(F)F

conformer  shape                                ΔE (kJ/mol)
1          C1-O2-C3-O4 -78°; O4-C5-C6-F7 -150°  0.00
2          C1-O2-C3-O4 171°; O4-C5-C6-F7 -23°   8.35

### CO[C@@H]1O[C@H]1C(F)(F)F

conformer  shape                               ΔE (kJ/mol)
1          C1-O2-C3-O4 -83°; O4-C5-C6-F7 166°  0.00
2          C1-O2-C3-O4 169°; O4-C5-C6-F7 167°  9.32

### CO[C@@H]1O[C@@H]1CC(=O)O

conformer  shape                                                                                                     ΔE (kJ/mol)
1          C1-O2-C3-O4 -80°; O4-C5-C6-C7 -168°; C5-C6-C7-O8 -3°; C6-C7-O9-H17 -180°                                  0.00
2          C1-O2-C3-O4 -79°; O4-C5-C6-C7 86°; C5-C6-C7-O8 17°; C6-C7-O9-H17 -178°                                    1.17
3          C1-O2-C3-O4 -78°; O4-C5-C6-C7 73°; C5-C6-C7-O8 -138°; C6-C7-O9-H17 180°                                   3.92
4          C1-O2-C3-O4 -80°; O4-C5-C6-C7 -159°; C5-C6-C7-O8 160°; C6-C7-O9-H17 -179°                                 5.06
5          C1-O2-C3-O4 -79°; O4-C5-C6-C7 -149°; C5-C6-C7-O8 -113°; C6-C7-O9-H17 -1°; hydrogen bond O9-H···O2 1.88 Å  5.41